Computed positions (Å) and forces (kcal/mol/Å, ±0.2), distorted molecules. Atoms in the order of the SMILES, hydrogens last

C=C(/C=C/C(F)F)c1ccccc1

Energy above the relaxed shape: 8.8 kcal/mol

atom	x (Å)	y (Å)	z (Å)	Fx (kcal/mol/Å)	Fy (kcal/mol/Å)	Fz (kcal/mol/Å)
C1	-0.279	-0.058	2.696	0.2	0.0	-0.2
C2	-0.400	-0.011	1.361	0.4	-0.2	0.4
C3	-1.720	0.096	0.744	-0.5	0.0	-0.2
C4	-1.943	0.149	-0.573	-0.5	0.1	-0.4
C5	-3.318	0.260	-1.119	0.5	-0.4	-0.3
F6	-3.437	1.383	-1.881	0.0	0.0	0.1
F7	-3.587	-0.790	-1.946	0.1	0.3	0.3
C8	0.793	-0.067	0.475	-0.3	-0.1	0.0
C9	1.269	-1.293	0.009	-0.3	-1.3	0.2
C10	2.379	-1.346	-0.826	-1.6	1.0	1.3
C11	3.020	-0.173	-1.209	-119.2	5.8	89.8
C12	2.547	1.053	-0.753	-2.0	-1.1	1.2
C13	1.436	1.106	0.081	0.1	1.5	0.1
H14	0.689	-0.137	3.168	0.0	0.0	0.0
H15	-1.152	-0.018	3.334	-0.2	0.1	0.1
H16	-2.564	0.134	1.426	0.2	0.0	0.0
H17	-1.139	0.114	-1.296	0.1	0.0	0.0
H18	-4.089	0.290	-0.351	-0.2	0.0	0.1
H19	0.767	-2.204	0.307	0.0	0.2	0.0
H20	2.743	-2.301	-1.177	0.0	0.2	0.0
H21	3.779	-0.208	-1.780	123.1	-5.8	-92.7
H22	3.041	1.968	-1.049	0.1	0.0	0.0
H23	1.064	2.059	0.433	0.0	-0.4	0.0

CC(C)[C@@H](C=O)/C=C/Oc1ccccc1

Energy above the relaxed shape: 143.1 kcal/mol

atom	x (Å)	y (Å)	z (Å)	Fx (kcal/mol/Å)	Fy (kcal/mol/Å)	Fz (kcal/mol/Å)
C1	2.009	-0.257	2.198	-117.6	29.3	17.3
C2	0.868	-1.229	2.728	-35.4	105.1	12.4
C3	1.513	-2.479	3.118	-45.9	-81.6	102.0
C4	-0.215	-1.397	1.594	58.8	-142.6	55.3
C5	-1.397	-2.292	2.151	-7.0	36.4	-71.7
O6	-1.672	-2.295	3.296	-17.3	-18.3	39.0
C7	-0.786	-0.216	1.089	25.6	-27.3	13.7
C8	-0.761	-0.118	-0.158	-67.2	134.6	-139.0
O9	-1.425	1.106	-0.881	21.1	-54.6	59.2
C10	-0.944	1.522	-2.104	-157.0	12.4	95.0
C11	0.321	1.429	-2.407	127.1	-54.3	9.0
C12	0.714	1.952	-3.572	64.7	-11.5	-120.1
C13	-0.271	2.574	-4.558	293.5	-63.3	5.9
C14	-1.330	2.774	-3.977	-310.2	78.6	-2.3
C15	-1.928	2.236	-2.778	65.9	10.7	-54.2
H16	2.382	-0.755	1.396	37.7	-21.9	-57.6
H17	2.660	-0.083	2.956	52.3	4.3	47.0
H18	1.574	0.749	1.945	10.2	-24.2	-4.3
H19	0.245	-0.598	3.684	45.1	-50.1	-57.2
H20	2.187	-2.416	4.017	-0.7	11.5	-29.5
H21	0.679	-3.149	3.716	37.9	27.3	-41.4
H22	1.941	-3.148	2.371	0.4	11.8	-5.7
H23	0.334	-2.182	0.865	-30.1	50.5	15.3
H24	-2.127	-2.662	1.282	27.8	3.4	34.7
H25	-1.042	0.545	1.687	-26.1	58.2	50.3
H26	-0.576	-0.684	-0.973	28.5	-59.9	-36.4
H27	1.056	0.769	-1.775	-35.4	37.9	-25.8
H28	1.804	1.648	-3.980	-56.9	25.4	24.3
H29	0.250	2.969	-5.431	-25.1	-0.9	-0.4
H30	-2.070	3.316	-4.794	22.4	-21.3	57.9
H31	-2.979	2.397	-2.556	12.9	-5.8	7.6

C=CC/C=C/[C@@H](O)c1ccc(C#N)cc1

Energy above the relaxed shape: 256.7 kcal/mol

atom	x (Å)	y (Å)	z (Å)	Fx (kcal/mol/Å)	Fy (kcal/mol/Å)	Fz (kcal/mol/Å)
C1	-0.880	-1.228	-4.561	116.9	-54.9	-43.9
C2	-0.773	-1.441	-3.190	-155.1	113.8	-142.2
C3	-1.919	-0.565	-2.523	-18.6	-157.2	-7.7
C4	-1.357	0.396	-1.732	21.8	77.2	169.7
C5	-1.312	0.262	-0.326	-39.1	-78.4	-9.0
C6	-0.776	1.188	0.813	-374.1	229.5	-448.9
O7	-1.652	1.769	1.591	-199.6	59.6	-10.2
C8	0.164	0.778	1.344	514.6	-209.3	303.4
C9	1.554	0.706	0.840	5.4	-106.5	101.1
C10	2.615	-0.160	1.672	2.2	112.8	-64.0
C11	2.341	-0.245	3.057	6.2	-13.1	-52.6
C12	3.380	-0.794	3.866	-28.9	14.9	-17.8
N13	4.230	-1.309	4.428	35.1	-18.1	26.2
C14	1.070	-0.052	3.577	-33.0	47.7	-175.6
C15	-0.052	0.413	2.693	114.8	-29.3	51.0
H16	0.120	-1.644	-5.235	-57.5	15.6	47.4
H17	-1.423	-0.777	-5.415	-19.8	3.2	42.0
H18	0.097	-1.838	-2.976	87.3	-44.4	57.0
H19	-2.623	-0.272	-3.287	4.2	5.9	-6.0
H20	-2.464	-1.318	-1.847	8.3	26.3	-18.9
H21	-1.117	1.374	-2.049	14.2	18.7	-19.8
H22	-1.709	-0.798	0.152	20.5	55.7	-30.6
H23	-0.472	2.008	-0.107	1.7	-20.7	48.2
H24	-2.647	1.975	0.985	107.9	-22.8	61.7
H25	1.598	0.572	-0.183	15.3	15.1	-52.3
H26	3.805	-0.102	1.269	-83.8	-14.7	24.5
H27	1.211	-0.300	4.496	-34.4	-23.5	144.1
H28	-0.976	0.648	3.092	-32.6	-2.9	23.1

COC(=O)C/N=C\c1ccco1

Energy above the relaxed shape: 12.3 kcal/mol

atom	x (Å)	y (Å)	z (Å)	Fx (kcal/mol/Å)	Fy (kcal/mol/Å)	Fz (kcal/mol/Å)
C1	0.599	-3.235	1.018	-47.4	1.6	-25.9
O2	0.715	-2.505	-0.228	31.7	-17.9	15.2
C3	-0.189	-1.581	-0.438	-50.0	-0.9	16.1
O4	-1.160	-1.426	0.288	24.2	5.7	-17.6
C5	0.098	-0.877	-1.729	-0.7	30.7	-10.2
N6	-0.992	0.045	-2.140	30.0	-98.3	-46.5
C7	-1.183	1.068	-1.506	4.8	64.0	56.4
C8	-0.480	1.632	-0.369	-10.5	55.9	41.8
C9	-0.787	2.838	0.327	27.4	-58.1	-26.4
C10	0.208	2.944	1.344	-47.9	66.1	14.4
C11	0.991	1.916	1.261	59.9	-98.4	-13.9
O12	0.598	1.059	0.223	8.5	16.0	11.9
H13	-0.352	-3.798	0.980	12.6	3.9	2.5
H14	0.534	-2.571	1.851	4.7	11.5	10.4
H15	1.419	-3.891	1.050	23.2	-14.2	1.8
H16	0.262	-1.613	-2.512	-4.8	-1.7	0.9
H17	1.062	-0.345	-1.608	-10.7	-4.4	-0.4
H18	-1.978	1.707	-1.793	-19.8	13.3	-9.6
H19	-1.574	3.507	0.112	-13.6	10.8	-4.3
H20	0.277	3.712	2.102	0.1	-0.9	-4.9
H21	1.862	1.513	1.819	-21.7	15.3	-11.5